# Enthalpies of isomers, computed (gas phase, 298.15 K, ±0.3 kcal/mol)

## C5H4F3NO3

isomer: enthalpy above the lowest of these (kcal/mol)
- O=C(/C=C/[N+](=O)[O-])CC(F)(F)F: 0.0
- O=C(/C=C\[N+](=O)[O-])CC(F)(F)F: 2.1

## C11H18ClN5O3S2

- CC(C)[C@H]1CCN[C@]1(CN)S(=O)(=O)c1nsnc1/C(Cl)=N/O: 0.0
- CC(C)[C@H]1CCN[C@@]1(CN)S(=O)(=O)c1nsnc1/C(Cl)=N/O: 1.2
- CC(C)[C@H]1CCN[C@]1(CN)S(=O)(=O)c1nsnc1/C(Cl)=N\O: 2.5
- CC(C)[C@H]1CCN[C@@]1(CN)S(=O)(=O)c1nsnc1/C(Cl)=N\O: 2.7

## C7H10ClN

- N#CC[C@H]1CC[C@H](Cl)C1: 0.0
- N#C[C@H]1CC[C@H](CCl)C1: 1.9
- NC[C@@H]1C=C[C@H](Cl)C=C1: 20.4
- N[C@@H]1C=C[C@@H](CCl)C=C1: 21.6